# Reaction thermochemistry, computed (gas phase, 298.15 K, ±4 kJ/mol)

reaction: type, ΔH (kJ/mol)
CCc1cc(O)sc1COc1ccns1 + O[N+](=O)[O-] -> CCc1c(COc2ccns2)sc(O)c1[N+](=O)[O-] + O: nitration of the aromatic ring with nitric acid, -145
CCc1cc(O)sc1COc1ccns1 + ClCl -> Oc1cc(CCCl)c(COc2ccns2)s1 + Cl: chlorination of a saturated carbon, -123